**Bonds broken and formed, computed (isolated molecules, 298.15 K, bond dissociation enthalpies in kcal/mol, machine-learned potential, ±0.6 kcal/mol)**

N#Cc1ccc(C(N)=O)cc1 + ClCl → N#Cc1ccc(C(N)=O)c(Cl)c1 + Cl: ΔH -25.8 kcal/mol
  broken: C-H in N#Cc1ccc(C(N)=O)cc1 111.5, Cl-Cl in ClCl 57.8
  formed: C-Cl in N#Cc1ccc(C(N)=O)c(Cl)c1 92.1, H-Cl in Cl 103.0

Cc1ccc(COCC(F)(F)F)cc1 + CCl → COCC(F)(F)F + Cc1ccc(CCl)cc1: ΔH 1.6 kcal/mol
  broken: O-C in Cc1ccc(COCC(F)(F)F)cc1 74.1, C-Cl in CCl 83.6
  formed: O-C in COCC(F)(F)F 84.5, C-Cl in Cc1ccc(CCl)cc1 71.6

CC(=O)OC(C)Cc1ccc(C)cc1 + C → Cc1ccc(C)cc1 + CC(=O)OC(C)C: ΔH 3.4 kcal/mol
  broken: C-C in CC(=O)OC(C)Cc1ccc(C)cc1 104.8, C-H in C 104.7
  formed: C-C in Cc1ccc(C)cc1 103.2, C-H in CC(=O)OC(C)C 102.9

C=C(C)C=CCc1ccc(C#N)cc1 + OO → C=C(C)C=CO + N#Cc1ccc(CO)cc1: ΔH -50.5 kcal/mol
  broken: C-C in C=C(C)C=CCc1ccc(C#N)cc1 88.8, O-O in OO 50.1
  formed: C-O in C=C(C)C=CO 109.3, C-O in N#Cc1ccc(CO)cc1 80.1